Heats of reaction (calculated, isolated molecules, 298.15 K, from a machine-learned potential, ±4 kJ/mol):

| reaction | type | ΔH (kJ/mol) | Gibbs energy of reaction (kJ/mol) |
| --- | --- | --- | --- |
| CN(C)c1cc(CC(O)c2onc(F)c2Br)ccn1 + ClCl (chlorine) → CN(C)c1cc(C(Cl)C(O)c2onc(F)c2Br)ccn1 + Cl (hydrogen chloride) | chlorination of a saturated carbon | -119 | -116 |
| CN(C)c1cc(CC(O)c2onc(F)c2Br)ccn1 + Cl (hydrogen chloride) → CN(C)c1cc(CC(O)c2onc(F)c2Cl)ccn1 + Br (hydrogen bromide) | exchange of bromine for chlorine | 8 | 9 |
| CN(C)c1cc(CC(O)c2onc(F)c2Br)ccn1 + O[N+](=O)[O-] (nitric acid) → CN(C)c1cc(CC(O)c2onc(F)c2Br)c([N+](=O)[O-])cn1 + O (water) | nitration of the aromatic ring with nitric acid | -127 | -118 |
| CN(C)c1cc(CC(O)c2onc(F)c2Br)ccn1 + ClCl (chlorine) → CN(C)c1cc(CC(O)c2onc(F)c2Br)c(Cl)cn1 + Cl (hydrogen chloride) | chlorination of the aromatic ring | -119 | -115 |
| CN(C)c1cc(CC(O)c2onc(F)c2Br)ccn1 → CN(C)c1cc(C=Cc2onc(F)c2Br)ccn1 + O (water) | loss of water | 20 | -30 |
| CN(C)c1cc(CC(O)c2onc(F)c2Br)ccn1 + ClCl (chlorine) → CN(C)c1cc(CC(O)c2onc(F)c2Br)cc(Cl)n1 + Cl (hydrogen chloride) | chlorination of the aromatic ring | -127 | -125 |
| CN(C)c1cc(CC(O)c2onc(F)c2Br)ccn1 + O[N+](=O)[O-] (nitric acid) → CN(C)c1cc(CC(O)c2onc(F)c2Br)cc([N+](=O)[O-])n1 + O (water) | nitration of the aromatic ring with nitric acid | -128 | -122 |
| CC(=O)CNc1cccc(C(F)(F)F)c1 + ClCl (chlorine) → CC(=O)CNc1cccc(C(F)(F)F)c1Cl + Cl (hydrogen chloride) | chlorination of the aromatic ring | -111 | -107 |
| CC(=O)CNc1cccc(C(F)(F)F)c1 + [H][H] (hydrogen) → CC(O)CNc1cccc(C(F)(F)F)c1 | hydrogenation of the C=O bond | -58 | -18 |
| CC(=O)CNc1cccc(C(F)(F)F)c1 + C (methane) → CC (ethane) + O=CCNc1cccc(C(F)(F)F)c1 | exchange of groups with methane | 45 | 43 |
| CC(=O)CNc1cccc(C(F)(F)F)c1 + CO (methanol) → COC(C)(O)CNc1cccc(C(F)(F)F)c1 | addition of methanol to the carbonyl group | -41 | 18 |
| CC(=O)CNc1cccc(C(F)(F)F)c1 + NO (hydroxylamine) → CC(CNc1cccc(C(F)(F)F)c1)=NO + O (water) | oxime formation | -40 | -33 |
| CC(=O)CNc1cccc(C(F)(F)F)c1 + O[N+](=O)[O-] (nitric acid) → CC(=O)CNc1cc(C(F)(F)F)ccc1[N+](=O)[O-] + O (water) | nitration of the aromatic ring with nitric acid | -123 | -117 |
| CC(=O)CNc1cccc(C(F)(F)F)c1 + O (water) → CC(O)(O)CNc1cccc(C(F)(F)F)c1 | hydration of the carbonyl group | -27 | 25 |
| CC(=O)CNc1cccc(C(F)(F)F)c1 + ClCl (chlorine) → CC(=O)CNc1cc(C(F)(F)F)ccc1Cl + Cl (hydrogen chloride) | chlorination of the aromatic ring | -124 | -123 |